# Computed electron affinities of radicals (isolated molecules, 298.15 K, from a machine-learned potential, ±2 kJ/mol)

radical: anion, electron affinity (kJ/mol)
- COc1ccc(C=CC(=O)[CH]Cl)cc1: COc1ccc(C=CC(=O)[CH-]Cl)cc1, 219.6
- [NH]c1cc([N+](=O)[O-])nc(Cl)n1: [NH-]c1cc([N+](=O)[O-])nc(Cl)n1, 363.8